**Calculated bond dissociation enthalpies of CP(C)BCB(O)O (isolated molecules, 298.15 K, machine-learned potential, ±0.5 kcal/mol)**

bond: radicals formed | bond dissociation enthalpy (kcal/mol)
C-P: methyl radical, [CH3] + C[P]BCB(O)O | 74.1
B-P: C[P]C + [BH]CB(O)O | 85.6
C-B: [BH]P(C)C + [CH2]B(O)O | 97.6
C-B: [CH2]BP(C)C + O[B]O | 96.7
B-O: CP(C)BC[B]O + hydroxyl radical, [OH] | 148.7
C-H: [CH2]P(C)BCB(O)O + hydrogen atom, [H] | 91.3
B-H: CP(C)[B]CB(O)O + hydrogen atom, [H] | 100.9
C-H: CP(C)B[CH]B(O)O + hydrogen atom, [H] | 89.3
O-H: CP(C)BCB([O])O + hydrogen atom, [H] | 113.7